Isomers (computed, isolated molecules, 298.15 K):

C8H12F3OP (±0.2 kcal/mol)

isomer,enthalpy above the lowest of these (kcal/mol)
CP(C)[C@H]1CO[C@H]2[C@@H]1[C@@H]2C(F)(F)F,0.0
CP(C)[C@H]1CO[C@H]2[C@@H]1[C@H]2C(F)(F)F,4.6

C8H11F3OS (±0.6 kcal/mol)

isomer,enthalpy above the lowest of these (kcal/mol)
CS[C@H]1C[C@H](C(F)(F)F)CCC1=O,0.0
CS[C@H]1CCC(=O)[C@H](C(F)(F)F)C1,3.8
CS[C@H]1C=CCC[C@@H]1OC(F)(F)F,14.6
O=C(CC1CCC1)SCC(F)(F)F,19.7
FC(F)(F)CC(=S)OCC1CCC1,33.5
C=C[C@H](S)C[C@H](C=C)OC(F)(F)F,36.1
C=C[C@H](CC)S/C=C/OC(F)(F)F,38.0
C=C[C@H](COC)S/C=C/C(F)(F)F,49.7

C9H16N2O3 (±0.2 kcal/mol)

isomer,enthalpy above the lowest of these (kcal/mol)
CN[C@]1(C)CC[C@H]([N+](=O)[O-])C[C@@H]1C=O,0.0
CN[C@]1(C)CC[C@@H]([N+](=O)[O-])C[C@@H]1C=O,0.7
CN[C@]1(C)CC[C@H]([N+](=O)[O-])C[C@H]1C=O,1.0
CN[C@]1(C)CC[C@@H]([N+](=O)[O-])C[C@H]1C=O,1.2

C5H10OSSi (±0.18 kcal/mol)

isomer,enthalpy above the lowest of these (kcal/mol)
C=C([SiH3])/C=C/[S@](C)=O,0.0
C=C([SiH3])/C=C\[S@](C)=O,5.4

C8H13FN4O5S (±0.3 kcal/mol)

isomer,enthalpy above the lowest of these (kcal/mol)
CCO[C@H]1[C@H](CO)C[C@@]1(F)NS(=O)(=O)c1nnon1,0.0
CCO[C@H]1[C@@H](CO)C[C@@]1(F)NS(=O)(=O)c1nnon1,2.6
CCO[C@H]1[C@@H](CO)C[C@]1(F)NS(=O)(=O)c1nnon1,4.5
CCO[C@H]1[C@H](CO)C[C@]1(F)NS(=O)(=O)c1nnon1,4.6

C13H11NO4 (±0.3 kcal/mol)

isomer,enthalpy above the lowest of these (kcal/mol)
N#Cc1ccc([C@H]2C(=O)OC[C@@H]2CC(=O)O)cc1,0.0
N#Cc1ccc([C@H]2C(=O)OC[C@H]2CC(=O)O)cc1,0.5